## Conformers, calculated (gas phase, atoms numbered as in the SMILES, hydrogens last, ±0.004 eV)

### C=C(C)BCCC#N

conformer: shape, energy above the lowest (eV)
1: C1-C2-B4-C5 180°; C2-B4-C5-C6 179°; B4-C5-C6-C7 -179°, 0.000
2: C1-C2-B4-C5 -178°; C2-B4-C5-C6 -170°; B4-C5-C6-C7 64°, 0.008
3: C1-C2-B4-C5 -1°; C2-B4-C5-C6 172°; B4-C5-C6-C7 178°, 0.073

18
C=C(C)BCCC#N conformer 1, 0.000 eV
C -1.49 -1.95 -1.47
C -0.54 -1.05 -1.14
C 0.60 -0.76 -2.08
B -0.66 -0.36 0.23
C 0.40 0.70 0.72
C 0.13 1.31 2.09
C 1.15 2.29 2.48
N 1.96 3.07 2.76
H -1.48 -2.48 -2.41
H -2.31 -2.16 -0.79
H 1.56 -0.99 -1.61
H 0.52 -1.34 -3.00
H 0.63 0.30 -2.34
H -1.59 -0.64 0.93
H 0.48 1.49 -0.04
H 1.39 0.22 0.71
H 0.10 0.54 2.86
H -0.84 1.81 2.11

18
C=C(C)BCCC#N conformer 2, 0.008 eV
C 0.33 -0.48 2.64
C 0.27 -0.73 1.31
C 0.77 -2.03 0.75
B -0.33 0.37 0.41
C -0.48 0.17 -1.14
C -0.86 1.41 -1.95
C 0.20 2.42 -1.88
N 1.05 3.20 -1.81
H 0.74 -1.20 3.34
H -0.02 0.46 3.04
H -0.01 -2.54 0.19
H 1.60 -1.87 0.06
H 1.11 -2.71 1.54
H -0.72 1.38 0.92
H -1.27 -0.58 -1.27
H 0.41 -0.30 -1.57
H -1.03 1.18 -3.00
H -1.77 1.86 -1.56

18
C=C(C)BCCC#N conformer 3, 0.073 eV
C -1.94 -0.99 0.50
C -1.53 -0.04 -0.36
C -2.52 0.60 -1.31
B -0.05 0.40 -0.39
C 1.04 -0.18 0.58
C 2.47 0.26 0.25
C 3.46 -0.27 1.19
N 4.21 -0.71 1.95
H -2.97 -1.32 0.54
H -1.25 -1.47 1.18
H -2.55 1.68 -1.15
H -3.52 0.20 -1.18
H -2.21 0.44 -2.34
H 0.28 1.25 -1.17
H 0.99 -1.27 0.62
H 0.79 0.15 1.60
H 2.55 1.35 0.26
H 2.75 -0.07 -0.75

### CO[C@H](O)c1ccc(Br)cc1

1: C1-O2-C3-O4 -66°; O2-C3-O4-H16 -69°; O2-C3-C5-C6 -15°, 0.000
2: C1-O2-C3-O4 65°; O2-C3-O4-H16 61°; O2-C3-C5-C6 -52°, 0.036
3: C1-O2-C3-O4 -172°; O2-C3-O4-H16 49°; O2-C3-C5-C6 -123°, 0.099
4: C1-O2-C3-O4 -67°; O2-C3-O4-H16 85°; O2-C3-C5-C6 -32°, 0.113
5: C1-O2-C3-O4 56°; O2-C3-O4-H16 -86°; O2-C3-C5-C6 155°, 0.133

### CC(C)N[C@H](C=O)C(=O)O

1: C1-C2-N4-C5 -69°; C2-N4-C5-C6 -131°; N4-C5-C6-O7 8°; N4-C5-C8-O9 -173°; C5-C8-O10-H21 -2°; hydrogen bond N4-H···O7 2.14 Å; hydrogen bond O10-H···N4 1.90 Å, 0.000
2: C1-C2-N4-C5 -169°; C2-N4-C5-C6 -130°; N4-C5-C6-O7 9°; N4-C5-C8-O9 -175°; C5-C8-O10-H21 0°; hydrogen bond N4-H···O7 2.16 Å; hydrogen bond O10-H···N4 1.88 Å, 0.030
3: C1-C2-N4-C5 -64°; C2-N4-C5-C6 -127°; N4-C5-C6-O7 8°; N4-C5-C8-O9 -175°; C5-C8-O10-H21 -1°; hydrogen bond N4-H···O7 2.15 Å; hydrogen bond O10-H···N4 1.89 Å, 0.053
4: C1-C2-N4-C5 -161°; C2-N4-C5-C6 -163°; N4-C5-C6-O7 -124°; N4-C5-C8-O9 21°; C5-C8-O10-H21 -175°, 0.175

### CO[C@H]1C(=O)N[C@H]1c1ccc(C#N)cc1

1: C1-O2-C3-C4 78°; N6-C7-C8-C9 -149°, 0.000
2: C1-O2-C3-C4 177°; N6-C7-C8-C9 -142°, 0.009